**Conformers of C1CSCC[C@@H]2C[C@@H]3CCOC[C@@H]3C[C@@H]2C1, computed (isolated molecules, atoms numbered as in the SMILES, hydrogens last, machine-learned potential, ±0.4 kJ/mol)**

conformer  shape                                                                                                                relative energy (kJ/mol)
1          C5 on C6 equatorial; C9 on C8 equatorial; C12 on C13 axial; C16 on C15 axial; C7 on C8 axial; C14 on C13 equatorial  0.00
2          C5 on C6 equatorial; C9 on C8 equatorial; C12 on C13 axial; C16 on C15 axial; C7 on C8 axial; C14 on C13 equatorial  10.40
3          differs in other angles                                                                                              25.15
4          differs in other angles                                                                                              30.65